Computed electron affinities of radicals (isolated molecules, 298.15 K, ±0.02 eV)

radical,anion,electron affinity (eV)
C[N]C1(N)CCC1,C[N-]C1(N)CCC1,1.020
CNC1([NH])CCC1,CNC1([NH-])CCC1,1.091
C[N]C1(N)CCC1Cl,C[N-]C1(N)CCC1Cl,1.323
C[N]C1(NC(C)=O)CC1,C[N-]C1(NC(C)=O)CC1,1.347
CNC1([NH])CCC1Cl,CNC1([NH-])CCC1Cl,1.477
[CH2]C(=O)NC1(NC)CC1,[CH2-]C(=O)NC1(NC)CC1,1.743
C[N]C1(NC(=O)c2cncnc2)CCCCC1,C[N-]C1(NC(=O)c2cncnc2)CCCCC1,1.816
CNC1([N]C(C)=O)CC1,CNC1([N-]C(C)=O)CC1,2.620
CNC1([N]C(=O)c2cncnc2)CCCCC1,CNC1([N-]C(=O)c2cncnc2)CCCCC1,3.446